**Proton affinities (computed, isolated molecules, 298.15 K, ±0.02 eV)**

N#Cc1cccc(C(F)(F)F)n1:

ion formed: atom, proton affinity (eV)
- N#Cc1cccc(C(F)(F)F)[nH+]1: N, 8.631
- [NH+]#Cc1cccc(C(F)(F)F)n1: N, 8.038

CSc1cc(S)no1:

- CSc1cc(S)[nH+]o1: N, 9.121
- C[SH+]c1cc(S)no1: S, 8.055
- CSc1cc([SH2+])no1: S, 7.768

C#Cc1cccc(C(=O)OCC(C)C)c1:

- C#Cc1cccc(C(=[OH+])OCC(C)C)c1: O, 8.871
- C#Cc1cccc(C(=O)[OH+]CC(C)C)c1: O, 7.998

CC(=O)Nc1ccc(-c2ccccc2)cc1:

- CC(=[OH+])Nc1ccc(-c2ccccc2)cc1: O, 9.297

O=Cc1ccncc1C1CC1:

- O=Cc1cc[nH+]cc1C1CC1: N, 9.593
- [OH+]=Cc1ccncc1C1CC1: O, 8.595

CC#CC(O)CC(=O)CCF:

- CC#CC(O)CC(=[OH+])CCF: O, 9.049

CCOS(=O)(=O)O:

- CCOS(=O)(O)=[OH+]: O, 7.868
- CC[OH+]S(=O)(=O)O: O, 7.284
- CCOS(=O)(=O)[OH2+]: O, 7.193

CC(C)(C)c1nnn[nH]1:

- CC(C)(C)c1[nH]nn[nH+]1: N, 9.274
- CC(C)(C)c1n[nH+]n[nH]1: N, 9.157
- CC(C)(C)c1nn[nH+][nH]1: N, 8.530

NC(C(=O)O)c1ccccc1:

- [NH3+]C(C(=O)O)c1ccccc1: N, 9.520
- NC(C(O)=[OH+])c1ccccc1: O, 8.912

NNc1nc(C=O)ns1:

- NNc1[nH+]c(C=O)ns1: N, 9.387
- NNc1nc(C=O)[nH+]s1: N, 9.370
- [NH3+]Nc1nc(C=O)ns1: N, 8.614
- NNc1nc(C=[OH+])ns1: O, 8.613
- N[NH2+]c1nc(C=O)ns1: N, 8.066

CCC1CN(OC(C)=O)CCO1:

- CCC1C[NH+](OC(C)=O)CCO1: N, 9.654
- CCC1CN(OC(C)=O)CC[OH+]1: O, 8.559

O=C(CC(F)(F)F)N=Cc1ccncc1:

- O=C(CC(F)(F)F)N=Cc1cc[nH+]cc1: N, 9.493
- O=C(CC(F)(F)F)[NH+]=Cc1ccncc1: N, 9.043
- [OH+]=C(CC(F)(F)F)N=Cc1ccncc1: O, 8.590